**Conformers (computed, isolated molecules, atoms numbered as in the SMILES, hydrogens last, from a machine-learned potential, ±0.004 eV)**

NC[C@H](CCl)Oc1ccccc1

conformer,shape,relative energy (eV)
1,H13-N1-C2-C3 65°; N1-C2-C3-C4 -178°; C2-C3-C4-Cl5 76°; C2-C3-O6-C7 -158°; C3-O6-C7-C8 178°,0.000
2,H13-N1-C2-C3 -173°; N1-C2-C3-C4 58°; C2-C3-C4-Cl5 69°; C2-C3-O6-C7 -82°; C3-O6-C7-C8 179°,0.023
3,H13-N1-C2-C3 51°; N1-C2-C3-C4 53°; C2-C3-C4-Cl5 59°; C2-C3-O6-C7 -81°; C3-O6-C7-C8 178°,0.042
4,H13-N1-C2-C3 66°; N1-C2-C3-C4 -178°; C2-C3-C4-Cl5 71°; C2-C3-O6-C7 -160°; C3-O6-C7-C8 58°,0.059
5,H13-N1-C2-C3 61°; N1-C2-C3-C4 178°; C2-C3-C4-Cl5 173°; C2-C3-O6-C7 -114°; C3-O6-C7-C8 -39°,0.082

NC[C@H](CF)B(O)O

conformer,shape,relative energy (eV)
1,H9-N1-C2-C3 70°; N1-C2-C3-C4 -176°; C2-C3-C4-F5 60°; C2-C3-B6-O7 -30°; C3-B6-O7-H16 0°; hydrogen bond O7-H···N1 1.87 Å,0.000
2,H9-N1-C2-C3 169°; N1-C2-C3-C4 66°; C2-C3-C4-F5 55°; C2-C3-B6-O7 29°; C3-B6-O7-H16 1°; hydrogen bond O7-H···N1 1.88 Å,0.034
3,H9-N1-C2-C3 171°; N1-C2-C3-C4 -65°; C2-C3-C4-F5 -71°; C2-C3-B6-O7 -174°; C3-B6-O7-H16 -178°,0.288
4,H9-N1-C2-C3 83°; N1-C2-C3-C4 71°; C2-C3-C4-F5 63°; C2-C3-B6-O7 -25°; C3-B6-O7-H16 -177°,0.347
5,H9-N1-C2-C3 170°; N1-C2-C3-C4 -171°; C2-C3-C4-F5 -70°; C2-C3-B6-O7 -180°; C3-B6-O7-H16 -179°,0.379

NC[C@H](CF)C1CC1

conformer,shape,relative energy (eV)
1,H9-N1-C2-C3 79°; N1-C2-C3-C4 67°; C2-C3-C4-F5 63°; C2-C3-C6-C7 -148°,0.000
2,H9-N1-C2-C3 81°; N1-C2-C3-C4 -56°; C2-C3-C4-F5 -57°; C2-C3-C6-C7 -82°,0.008
3,H9-N1-C2-C3 -53°; N1-C2-C3-C4 -59°; C2-C3-C4-F5 -59°; C2-C3-C6-C7 -81°,0.036
4,H9-N1-C2-C3 -64°; N1-C2-C3-C4 64°; C2-C3-C4-F5 58°; C2-C3-C6-C7 -149°,0.039
5,H9-N1-C2-C3 173°; N1-C2-C3-C4 -63°; C2-C3-C4-F5 172°; C2-C3-C6-C7 -82°,0.045

NC[C@H](CF)CCc1ccccc1

conformer,shape,relative energy (eV)
1,H14-N1-C2-C3 -157°; N1-C2-C3-C4 67°; C2-C3-C4-F5 63°; C2-C3-C6-C7 -61°; C3-C6-C7-C8 84°,0.000
2,H14-N1-C2-C3 163°; N1-C2-C3-C4 61°; C2-C3-C4-F5 54°; C2-C3-C6-C7 -61°; C3-C6-C7-C8 -57°,0.002
3,H14-N1-C2-C3 69°; N1-C2-C3-C4 -170°; C2-C3-C4-F5 -66°; C2-C3-C6-C7 -173°; C3-C6-C7-C8 56°,0.008
4,H14-N1-C2-C3 -163°; N1-C2-C3-C4 -50°; C2-C3-C4-F5 -56°; C2-C3-C6-C7 -60°; C3-C6-C7-C8 -174°,0.023
5,H14-N1-C2-C3 -51°; N1-C2-C3-C4 70°; C2-C3-C4-F5 -72°; C2-C3-C6-C7 -174°; C3-C6-C7-C8 58°,0.039